Calculated forces (meV/Å, ±9) and positions (Å), distorted molecules. Atoms in the order of the SMILES, hydrogens last

**C=C[C@H](S/C=C/C#N)C(C)=O**

Energy above the relaxed shape: 4131 meV

C1: force (-8516, -2585, -43); at (-3.029, 0.037, 0.129)
C2: force (7966, 214, -663); at (-1.828, 0.344, 0.154)
C3: force (-1559, -785, 3074); at (-0.721, -0.532, -0.550)
S4: force (-1495, -2019, -1020); at (0.528, -1.333, 0.700)
C5: force (-590, 7701, -4606); at (1.245, -0.081, 1.489)
C6: force (-2459, -7001, 803); at (1.954, 0.142, 2.565)
C7: force (49, 267, -497); at (2.453, 1.220, 3.144)
N8: force (1964, 3564, 1767); at (3.032, 2.116, 3.503)
C9: force (1634, -1944, -5434); at (0.090, 0.171, -1.485)
C10: force (6006, 866, 9410); at (0.594, -0.618, -2.831)
O11: force (964, 4547, 1636); at (0.478, 1.264, -1.390)
H12: force (1134, -1511, -737); at (-3.800, 0.760, 0.588)
H13: force (980, 2751, 840); at (-3.443, -1.010, -0.300)
H14: force (-212, 49, -328); at (-1.417, 1.210, 0.668)
H15: force (-300, 1, 389); at (-1.103, -1.430, -1.041)
H16: force (273, -3165, 1865); at (1.124, 1.026, 0.763)
H17: force (1195, 863, 785); at (1.820, -0.824, 3.109)
H18: force (323, 1316, -780); at (1.489, -0.275, -3.266)
H19: force (-6917, -2756, -5351); at (-0.136, -0.891, -3.321)
H20: force (-438, -369, -1107); at (1.006, -1.454, -2.202)

Bond to hydrogen, length, relaxed length, force on H away from its neighbour:
C1–H12 1.152 1.079 -2000
C1–H13 1.205 1.082 -3026
C2–H14 1.088 1.082 -196
C3–H15 1.092 1.092 -71
C5–H16 1.329 1.083 -3679
C6–H17 1.117 1.081 -508
C10–H18 1.053 1.086 1026
C10–H19 0.921 1.091 9150
C10–H20 1.124 1.089 -505

**C=CC[C@](O)(C#N)CCO**

Energy above the relaxed shape: 4940 meV

C1: force (-1384, 7788, 8767); at (1.748, 0.038, -2.687)
C2: force (1907, -6989, -9671); at (1.549, -0.413, -1.444)
C3: force (-1161, 988, 11140); at (1.646, 0.250, -0.355)
C4: force (5606, 2679, 4064); at (0.287, -0.110, 0.564)
O5: force (1488, -961, -3525); at (0.542, 0.599, 2.038)
C6: force (-481, -7716, 674); at (0.328, -1.449, 0.934)
N7: force (114, 5164, -553); at (0.323, -2.651, 1.099)
C8: force (-5743, 395, -4346); at (-0.874, 0.418, 0.026)
C9: force (348, -6526, -908); at (-2.245, 0.145, 0.694)
O10: force (3009, 3286, 1308); at (-2.167, 0.414, 2.014)
H11: force (375, -636, -748); at (1.697, 1.144, -2.724)
H12: force (323, -5787, -8331); at (1.768, -0.486, -3.427)
H13: force (-534, 25, 709); at (1.671, -1.503, -1.458)
H14: force (-675, -665, -570); at (2.526, 0.159, 0.329)
H15: force (-473, 5199, -787); at (1.508, 1.217, -0.418)
H16: force (-1604, 69, 879); at (-0.336, 0.543, 2.355)
H17: force (1500, 2046, 332); at (-1.022, 1.450, -0.091)
H18: force (-107, -211, 2171); at (-0.938, 0.161, -1.130)
H19: force (-127, 964, -86); at (-3.105, 0.458, 0.127)
H20: force (183, 1578, -1613); at (-2.390, -1.028, 0.812)
H21: force (-2560, -688, 1093); at (-2.885, 0.268, 2.553)

Bond to hydrogen, length, relaxed length, force on H away from its neighbour:
C1–H11 1.108 1.082 -627
C1–H12 0.907 1.081 10148
C2–H13 1.097 1.084 -93
C3–H14 1.118 1.091 -826
C3–H15 0.979 1.091 5254
O5–H16 0.935 0.966 1800
C8–H17 1.049 1.091 1764
C8–H18 1.186 1.091 -2065
C9–H19 1.077 1.092 427
C9–H20 1.188 1.091 -1741
O10–H21 0.910 0.957 2779

**CC/C=C/O[Si](C)(C)C**

Energy above the relaxed shape: 1418 meV

C1: force (910, -2711, 3290); at (-1.430, 3.305, 1.031)
C2: force (2246, -947, 2510); at (-1.929, 2.362, -0.047)
C3: force (106, 597, -142); at (-1.075, 1.105, -0.099)
C4: force (-287, 787, -2866); at (-0.334, 0.849, -1.169)
O5: force (653, -1387, 1553); at (0.452, -0.204, -1.497)
Si6: force (128, 2293, 736); at (0.914, -1.462, -0.404)
C7: force (-222, 1645, -3646); at (1.797, -0.714, 1.147)
C8: force (-3079, 541, -2498); at (2.088, -2.468, -1.371)
C9: force (-623, -3756, -2282); at (-0.559, -2.347, 0.196)
H10: force (-1129, 1455, -26); at (-2.011, 4.153, 1.194)
H11: force (928, 393, -424); at (-0.414, 3.584, 0.906)
H12: force (-236, 1065, -2519); at (-1.399, 2.755, 2.121)
H13: force (-2323, -440, -71); at (-2.850, 2.058, 0.313)
H14: force (-316, 526, -2098); at (-1.945, 2.914, -0.921)
H15: force (-184, 175, 26); at (-1.022, 0.456, 0.768)
H16: force (41, -578, 1688); at (-0.421, 1.491, -2.116)
H17: force (752, -1608, 1568); at (2.200, -1.482, 1.699)
H18: force (-62, 80, 409); at (1.137, -0.050, 1.679)
H19: force (-638, -316, 647); at (2.643, -0.123, 0.703)
H20: force (1278, -2642, 1868); at (2.426, -3.271, -0.865)
H21: force (1813, 1325, -499); at (2.873, -1.899, -1.723)
H22: force (151, 407, 882); at (1.617, -2.880, -2.307)
H23: force (161, 1085, -506); at (-0.331, -3.312, 0.748)
H24: force (-954, 1271, 953); at (-1.325, -1.905, 0.744)
H25: force (888, 738, 1448); at (-1.112, -2.765, -0.753)

Bond to hydrogen, length, relaxed length, force on H away from its neighbour:
C1–H10 1.041 1.090 1812
C1–H11 1.061 1.088 1042
C1–H12 1.221 1.090 -2734
C2–H13 1.035 1.093 2173
C2–H14 1.034 1.092 2059
C3–H15 1.084 1.083 -93
C4–H16 1.147 1.083 -1720
C7–H17 1.028 1.091 2338
C7–H18 1.077 1.090 289
C7–H19 1.123 1.091 -902
C8–H20 1.008 1.091 3473
C8–H21 1.031 1.090 2281
C8–H22 1.126 1.090 -945
C9–H23 1.135 1.093 -1136
C9–H24 1.040 1.090 1744
C9–H25 1.175 1.091 -1850

**COC(=O)[C@H]1COC(=O)[C@H]1c1ccncc1**

Energy above the relaxed shape: 1200 meV

C1: force (-10, 37, 11); at (-0.448, -0.112, -2.951)
O2: force (20, -18, -33); at (-1.012, 0.345, -1.712)
C3: force (-25, 16, 38); at (-1.240, -0.622, -0.819)
O4: force (18, 4, -18); at (-1.081, -1.797, -1.032)
C5: force (-9, 107, -30); at (-1.678, -0.044, 0.506)
C6: force (88, -193, 152); at (-2.533, -1.034, 1.298)
O7: force (-1466, -158, -459); at (-1.637, -1.773, 2.137)
C8: force (-13339, 7220, -9787); at (-0.435, -1.169, 2.223)
O9: force (15171, -7382, 10573); at (0.364, -1.563, 2.784)
C10: force (-350, 358, -370); at (-0.462, 0.140, 1.440)
C11: force (-77, -83, 34); at (0.832, 0.503, 0.771)
C12: force (30, 63, -4); at (1.695, -0.460, 0.255)
C13: force (-43, 17, 28); at (2.832, -0.041, -0.427)
N14: force (-3, 2, 3); at (3.159, 1.239, -0.620)
C15: force (-13, -39, 8); at (2.332, 2.154, -0.108)
C16: force (59, 62, -15); at (1.171, 1.838, 0.587)
H17: force (0, -17, 5); at (-0.308, 0.780, -3.550)
H18: force (-2, -7, -3); at (-1.126, -0.806, -3.439)
H19: force (5, 0, -2); at (0.503, -0.603, -2.763)
H20: force (-10, -22, -27); at (-2.190, 0.899, 0.329)
H21: force (-32, 37, -18); at (-3.251, -0.516, 1.933)
H22: force (-21, 29, -25); at (-3.044, -1.748, 0.660)
H23: force (-17, 13, -17); at (-0.712, 0.914, 2.170)
H24: force (-6, -21, -21); at (1.498, -1.514, 0.380)
H25: force (26, -19, -13); at (3.515, -0.772, -0.836)
H26: force (5, 7, -5); at (2.609, 3.188, -0.263)
H27: force (1, -12, -4); at (0.541, 2.629, 0.973)

Bond to hydrogen, length, relaxed length, force on H away from its neighbour:
C1–H17 1.084 1.084 -17
C1–H18 1.086 1.086 7
C1–H19 1.087 1.087 4
C5–H20 1.088 1.088 -10
C6–H21 1.090 1.090 28
C6–H22 1.085 1.085 6
C10–H23 1.093 1.093 2
C12–H24 1.080 1.080 19
C13–H25 1.081 1.081 34
C15–H26 1.082 1.082 9
C16–H27 1.082 1.082 -11